Calculated enthalpies of homolysis (isolated molecules, 298.15 K, machine-learned potential, ±0.02 eV)

**COC(=O)CC(C)Cl**

bond,radicals formed,enthalpy of homolysis (eV)
C-O,[CH3] + CC(Cl)CC([O])=O,3.853
C-O,C[O] + CC(Cl)C[C]=O,4.366
C-C,CO[C]=O + [CH2]C(C)Cl,4.036
C-C,[CH2]C(=O)OC + C[CH]Cl,3.647
C-C,COC(=O)C[CH]Cl + [CH3],3.876
C-Cl,C[CH]CC(=O)OC + [Cl],3.686
C-H,[CH2]OC(=O)CC(C)Cl + [H],4.320
C-H,COC(=O)[CH]C(C)Cl + [H],4.131
C-H,COC(=O)C[C](C)Cl + [H],4.218
C-H,[CH2]C(Cl)CC(=O)OC + [H],4.423

**CC(Cl)CC[N+](=O)[O-]**

bond,radicals formed,enthalpy of homolysis (eV)
C-C,[CH3] + O=[N+]([O-])CC[CH]Cl,3.882
C-Cl,C[CH]CC[N+](=O)[O-] + [Cl],3.707
C-C,C[CH]Cl + [CH2]C[N+](=O)[O-],3.884
C-C,[CH2]C(C)Cl + [CH2][N+](=O)[O-],3.933
C-H,[CH2]C(Cl)CC[N+](=O)[O-] + [H],4.422
C-H,C[C](Cl)CC[N+](=O)[O-] + [H],4.232
C-H,CC(Cl)[CH]C[N+](=O)[O-] + [H],4.330
C-H,CC(Cl)C[CH][N+](=O)[O-] + [H],4.209
C-N,[CH2]CC(C)Cl + O=[N+][O-],2.695

**c1ncc2c(n1)SC2**

bond,radicals formed,enthalpy of homolysis (eV)
C-H,[c]1ncc2c(n1)SC2 + [H],4.717
C-H,[c]1ncnc2c1CS2 + [H],4.619
C-H,[CH]1Sc2ncncc21 + [H],4.012

**C=CCC=CC(=O)CN**

bond,radicals formed,enthalpy of homolysis (eV)
C-C,[CH]=C + [CH2]C=CC(=O)CN,3.602
C-C,[CH2]C=C + [CH]=CC(=O)CN,3.750
C-C,[CH]=CCC=C + NC[C]=O,4.186
C-C,C=CCC=C[C]=O + [CH2]N,3.328
C-N,[CH2]C(=O)C=CCC=C + [NH2],3.521
C-H,[CH]=CCC=CC(=O)CN + [H],4.827
C-H,C=[C]CC=CC(=O)CN + [H],4.693
C-H,C=C[CH]C=CC(=O)CN + [H],3.177
C-H,C=CC[C]=CC(=O)CN + [H],4.689
C-H,C=CCC=[C]C(=O)CN + [H],4.752
C-H,C=CCC=CC(=O)[CH]N + [H],3.259
N-H,C=CCC=CC(=O)C[NH] + [H],4.345

**C=COCc1ccco1**

bond,radicals formed,enthalpy of homolysis (eV)
C-O,[CH]=C + [O]Cc1ccco1,4.360
C-O,C=C[O] + [CH2]c1ccco1,2.082
C-C,[CH2]OC=C + [c]1ccco1,4.698
C-H,[CH]=COCc1ccco1 + [H],4.899
C-H,C=[C]OCc1ccco1 + [H],4.784
C-H,C=CO[CH]c1ccco1 + [H],3.657
C-H,C=COCc1[c]cco1 + [H],5.228
C-H,C=COCc1c[c]co1 + [H],5.197
C-H,C=COCc1cc[c]o1 + [H],5.211

**O=C(C=CCCl)CO**

bond,radicals formed,enthalpy of homolysis (eV)
C-C,O=[C]CO + [CH]=CCCl,4.312
C-C,[CH]=CC(=O)CO + [CH2]Cl,4.305
C-Cl,[CH2]C=CC(=O)CO + [Cl],2.857
C-C,O=[C]C=CCCl + [CH2]O,3.593
C-O,[CH2]C(=O)C=CCCl + [OH],3.894
C-H,O=C([C]=CCCl)CO + [H],4.800
C-H,O=C(C=[C]CCl)CO + [H],4.700
C-H,O=C(C=C[CH]Cl)CO + [H],3.504
C-H,O=C([CH]O)C=CCCl + [H],3.449
O-H,[O]CC(=O)C=CCCl + [H],4.713

**N#Cc1ccc(C#N)o1**

bond,radicals formed,enthalpy of homolysis (eV)
C-C,[C]#N + N#Cc1cc[c]o1,5.911
C-H,N#Cc1[c]cc(C#N)o1 + [H],5.283

**NNc1ccncc1**

bond,radicals formed,enthalpy of homolysis (eV)
N-N,[NH2] + [NH]c1ccncc1,2.553
C-N,[NH]N + [c]1ccncc1,3.717
N-H,[NH]Nc1ccncc1 + [H],3.518
N-H,N[N]c1ccncc1 + [H],3.374
C-H,NNc1[c]cncc1 + [H],4.915
C-H,NNc1c[c]ncc1 + [H],4.641